## Acidities of CC(=O)ONC(=O)NCN, computed (isolated molecules, 298.15 K, from a machine-learned potential, ±0.02 eV)

ion formed: atom; deprotonation enthalpy (eV)
- CC(=O)O[N-]C(=O)NCN: N; 14.904
- CC(=O)ONC(=O)[N-]CN: N; 15.118
- [CH2-]C(=O)ONC(=O)NCN: C; 15.193